Bond lengths and angles (calculated, isolated molecules, atoms numbered as in the SMILES, hydrogens last)

COC(=O)c1n[nH]nc1SC:

bond,length (Å)
C1-O2,1.433
O2-C3,1.333
C3=O4,1.208
C3-C5,1.466
C5:N6,1.335
N6:N7,1.310
N7:N8,1.333
N8:C9,1.334
C9-S10,1.735
S10-C11,1.801
C9:C5,1.413

angle,value (degrees)
C1-O2-C3,113.9
O2-C3-O4,124.7
O2-C3-C5,113.3
O4-C3-C5,122.0
C3-C5-N6,124.8
C3-C5-C9,126.4
N6-C5-C9,108.8
C5-N6-N7,103.0
N6-N7-N8,117.2
N7-N8-C9,103.0
N8-C9-S10,124.1
N8-C9-C5,108.0
S10-C9-C5,127.8
C9-S10-C11,98.8

COC(=O)c1nc(Br)c(C(N)=O)c([N+](=O)[O-])c1OCC#N:

bond,length (Å)
C1-O2,1.438
O2-C3,1.324
C3=O4,1.206
C3-C5,1.502
C5:N6,1.331
N6:C7,1.319
C7-Br8,1.889
C7:C9,1.397
C9-C10,1.510
C10-N11,1.347
C10=O12,1.213
C9:C13,1.388
C13-N14,1.467
N14=O15,1.218
N14-O16,1.217
C13:C17,1.390
C17-O18,1.357
O18-C19,1.437
C19-C20,1.461
C20#N21,1.155
C17:C5,1.398

angle,value (degrees)
C1-O2-C3,114.3
O2-C3-O4,125.3
O2-C3-C5,111.6
O4-C3-C5,123.1
C3-C5-N6,116.8
C3-C5-C17,120.5
N6-C5-C17,122.8
C5-N6-C7,119.0
N6-C7-Br8,115.0
N6-C7-C9,124.4
Br8-C7-C9,120.6
C7-C9-C10,125.9
C7-C9-C13,115.2
C10-C9-C13,118.6

COC(=O)c1nc(Br)nc(OC(=O)CCl)n1:

bond,length (Å)
C1-O2,1.436
O2-C3,1.324
C3=O4,1.202
C3-C5,1.513
C5:N6,1.328
N6:C7,1.330
C7-Br8,1.871
C7:N9,1.321
N9:C10,1.328
C10-O11,1.338
O11-C12,1.392
C12=O13,1.187
C12-C14,1.513
C14-Cl15,1.773
C10:N16,1.325
N16:C5,1.328

angle,value (degrees)
C1-O2-C3,114.1
O2-C3-O4,125.9
O2-C3-C5,111.8
O4-C3-C5,122.2
C3-C5-N6,118.7
C3-C5-N16,115.1
N6-C5-N16,126.1
C5-N6-C7,113.2
N6-C7-Br8,116.3
N6-C7-N9,127.2
Br8-C7-N9,116.5
C7-N9-C10,113.0
N9-C10-O11,114.7
N9-C10-N16,126.7